Electron affinities of radicals, calculated (gas phase, 298.15 K, ±0.4 kcal/mol)

radical,anion,electron affinity (kcal/mol)
CN(C)C=CC[O],CN(C)C=CC[O-],42.7